Calculated electron affinities of radicals (gas phase, 298.15 K, ±2 kJ/mol):

radical,anion,electron affinity (kJ/mol)
CC(C)[CH]C(=O)OCN(C)C,CC(C)[CH-]C(=O)OCN(C)C,161
[CH2]C(=O)Nc1cncs1,[CH2-]C(=O)Nc1cncs1,214
CC(=O)[N]c1cncs1,CC(=O)[N-]c1cncs1,271
[CH2]C(=O)c1cc(OC)n[nH]1,[CH2-]C(=O)c1cc(OC)n[nH]1,230
[CH2]C(=O)OCOC(=O)c1cccc(C(C)(C)C)c1,[CH2-]C(=O)OCOC(=O)c1cccc(C(C)(C)C)c1,214
[NH]C(=O)CNS(=O)(=O)c1cccc(Br)c1,[NH-]C(=O)CNS(=O)(=O)c1cccc(Br)c1,371
NC(=O)[CH]NS(=O)(=O)c1cccc(Br)c1,NC(=O)[CH-]NS(=O)(=O)c1cccc(Br)c1,228
NC(=O)C[N]S(=O)(=O)c1cccc(Br)c1,NC(=O)C[N-]S(=O)(=O)c1cccc(Br)c1,365
[C]#CPC,[C-]#CPC,294
[CH2]C(=O)Nc1cccc(O)c1,[CH2-]C(=O)Nc1cccc(O)c1,195
CC(=O)[N]c1cccc(O)c1,CC(=O)[N-]c1cccc(O)c1,267
CC(=O)Nc1cccc([O])c1,CC(=O)Nc1cccc([O-])c1,238
[CH2]C(=O)C(C)(C)CSC,[CH2-]C(=O)C(C)(C)CSC,206